A relaxed molecule, calculated positions (Å). Atoms in the order of the SMILES, hydrogens last

F1: at (-3.457, 0.898, -0.578)
C2: at (-2.627, -0.084, -0.938)
F3: at (-3.152, -0.691, -2.002)
F4: at (-2.600, -0.970, 0.063)
C5: at (-1.276, 0.434, -1.227)
C6: at (-0.273, 0.504, -2.039)
C7: at (-0.074, 1.144, -0.683)
C8: at (0.789, 0.478, 0.323)
C9: at (0.874, -0.853, 0.631)
C10: at (1.834, -1.122, 1.644)
C11: at (2.460, 0.007, 2.086)
S12: at (1.884, 1.400, 1.274)
H13: at (0.191, 0.249, -2.973)
H14: at (-0.102, 2.226, -0.617)
H15: at (0.263, -1.607, 0.159)
H16: at (2.046, -2.108, 2.030)
H17: at (3.219, 0.098, 2.843)

SMILES: FC(F)(F)C1=C[C@@H]1c1cccs1